Bond strengths of Nc1ccc2c(Cl)c[nH]c2c1, calculated (gas phase, 298.15 K, from a machine-learned potential, ±0.02 eV)

bond: radicals formed; bond dissociation enthalpy (eV)
N-H: Nc1ccc2c(c1)[N]C=C2Cl + [H]; 3.682
N-H: [NH]c1ccc2c(Cl)c[nH]c2c1 + [H]; 3.817
C-Cl: Nc1ccc2[c]c[nH]c2c1 + [Cl]; 4.431
C-N: [NH2] + Clc1c[nH]c2c[c]ccc12; 4.490
C-H: Nc1[c]cc2c(Cl)c[nH]c2c1 + [H]; 4.931
C-H: Nc1c[c]c2c(Cl)c[nH]c2c1 + [H]; 4.946
C-H: Nc1[c]c2[nH]cc(Cl)c2cc1 + [H]; 4.966
C-H: Nc1ccc2c(Cl)[c][nH]c2c1 + [H]; 5.230